Calculated conformers (gas phase, atoms numbered as in the SMILES, hydrogens last, from a machine-learned potential, ±0.004 eV)

**COC(=O)c1c[nH]c2cc(SC)ccc12**

conformer	shape	ΔE (eV)
1	C1-O2-C3-O4 0°; O2-C3-C5-C6 179°; C9-C10-S11-C12 1°	0.000
2	C1-O2-C3-O4 0°; O2-C3-C5-C6 0°; C9-C10-S11-C12 -124°	0.009
3	C1-O2-C3-O4 0°; O2-C3-C5-C6 180°; C9-C10-S11-C12 -114°	0.019
4	C1-O2-C3-O4 1°; O2-C3-C5-C6 -180°; C9-C10-S11-C12 -122°	0.020
5	C1-O2-C3-O4 0°; O2-C3-C5-C6 180°; C9-C10-S11-C12 -143°	0.025

**COC(=O)c1c[nH]c2cc([N+](=O)[O-])ccc12**

conformer	shape	ΔE (eV)
1	C1-O2-C3-O4 0°; O2-C3-C5-C6 -1°; C9-C10-N11-O12 -179°	0.000
2	C1-O2-C3-O4 0°; O2-C3-C5-C6 180°; C9-C10-N11-O12 -1°	0.012

**COC(=O)c1ccc2c(C(C)(C)C)c[nH]c2c1**

conformer	shape	ΔE (eV)
1	C1-O2-C3-O4 0°; O2-C3-C5-C6 0°; C8-C9-C10-C11 180°	0.000
2	C1-O2-C3-O4 0°; O2-C3-C5-C6 180°; C8-C9-C10-C11 -180°	0.008
3	C1-O2-C3-O4 0°; O2-C3-C5-C6 -1°; C8-C9-C10-C11 0°	0.122

**COC(=O)c1ccc2c(C(C)C)c[nH]c2c1**

conformer	shape	ΔE (eV)
1	C1-O2-C3-O4 0°; O2-C3-C5-C6 0°; C8-C9-C10-C11 -63°	0.000
2	C1-O2-C3-O4 0°; O2-C3-C5-C6 -180°; C8-C9-C10-C11 -62°	0.008
3	C1-O2-C3-O4 0°; O2-C3-C5-C6 1°; C8-C9-C10-C11 -118°	0.028
4	C1-O2-C3-O4 0°; O2-C3-C5-C6 -180°; C8-C9-C10-C11 117°	0.036

**COC(=O)c1ccc2c(C3CC3)c[nH]c2c1**

conformer	shape	ΔE (eV)
1	C1-O2-C3-O4 0°; O2-C3-C5-C6 -1°; C8-C9-C10-C11 78°	0.000
2	C1-O2-C3-O4 0°; O2-C3-C5-C6 0°; C8-C9-C10-C11 155°	0.001
3	C1-O2-C3-O4 0°; O2-C3-C5-C6 -179°; C8-C9-C10-C11 -148°	0.008
4	C1-O2-C3-O4 0°; O2-C3-C5-C6 180°; C8-C9-C10-C11 36°	0.035

**COC(=O)c1ccc2c(CN)c[nH]c2c1**

conformer	shape	ΔE (eV)
1	C1-O2-C3-O4 0°; O2-C3-C5-C6 0°; C8-C9-C10-N11 -164°; C9-C10-N11-H23 -174°	0.000
2	C1-O2-C3-O4 0°; O2-C3-C5-C6 -1°; C8-C9-C10-N11 -70°; C9-C10-N11-H23 59°	0.001
3	C1-O2-C3-O4 -1°; O2-C3-C5-C6 179°; C8-C9-C10-N11 -70°; C9-C10-N11-H23 -55°	0.010
4	C1-O2-C3-O4 0°; O2-C3-C5-C6 1°; C8-C9-C10-N11 179°; C9-C10-N11-H23 -59°	0.025
5	C1-O2-C3-O4 0°; O2-C3-C5-C6 -180°; C8-C9-C10-N11 -103°; C9-C10-N11-H23 56°	0.055